**Calculated isomers (gas phase, 298.15 K, machine-learned potential, ±1 kJ/mol)**

C18H27NO4S:

isomer: relative enthalpy (kJ/mol)
CCO[C@@H]1CCS[C@@H](C(=O)O[C@@]23CCCO[C@@H]2[C@H](C#N)CC3)CC1: 0.0
CCO[C@@H]1CCS[C@@H](C(=O)O[C@@]23CCCO[C@H]2[C@H](C#N)CC3)CC1: 4.0
CCO[C@@H]1CCS[C@@H](C(=O)O[C@]23CCCO[C@@H]2[C@@H](C#N)CC3)CC1: 8.0
CCO[C@@H]1CCS[C@@H](C(=O)O[C@]23CCCO[C@H]2[C@H](C#N)CC3)CC1: 11.4

C12H10FNO:

N#Cc1ccc(CC(=O)/C=C/CF)cc1: 0.0
N#Cc1ccc(CC(=O)/C=C\CF)cc1: 3.0

C6H14O3:

CCC[C@@H](O)[C@H](O)CO: 0.0
CCC[C@@H](O)[C@@H](O)CO: 4.9

C12H24FN5O4S:

COCS(=O)(=O)C[C@@](CF)(CO[C@@H](C)CN(C)C)c1nnn[nH]1: 0.0
COCS(=O)(=O)C[C@@](CF)(CO[C@H](C)CN(C)C)c1nnn[nH]1: 34.7

CH3N5:

Nc1nn[nH]n1: 0.0
Nc1nnn[nH]1: 10.9

C14H26O:

CC(C)(C)[C@@H]1CCC(=O)[C@H](C(C)(C)C)C1: 0.0
CC(C)(C)[C@@H]1CCC(=O)[C@@H](C(C)(C)C)C1: 8.6

C6H10F2O2S2:

CS(=O)(=O)[C@@H]1CC[C@H](C(F)F)S1: 0.0
CS(=O)(=O)[C@@H]1CC[C@@H](C(F)F)S1: 5.3

C10H14N2O:

CN(C)[C@@H](O)/C=C/c1ccncc1: 0.0
CN(C)[C@@H](O)/C=C\c1ccncc1: 8.6